**Conformers, computed (isolated molecules, atoms numbered as in the SMILES, hydrogens last, from a machine-learned potential, ±0.4 kJ/mol)**

O=C(/C=C\C(F)(F)F)OCc1ccc(Cl)cc1

conformer: shape, energy above the lowest (kJ/mol)
1: O1-C2-C3-C4 -152°; C3-C4-C5-F6 45°; O1-C2-O9-C10 5°; C2-O9-C10-C11 80°; O9-C10-C11-C12 77°, 0.00
2: O1-C2-C3-C4 -1°; C3-C4-C5-F6 -62°; O1-C2-O9-C10 2°; C2-O9-C10-C11 85°; O9-C10-C11-C12 84°, 0.96
3: O1-C2-C3-C4 -7°; C3-C4-C5-F6 -58°; O1-C2-O9-C10 3°; C2-O9-C10-C11 85°; O9-C10-C11-C12 85°, 0.97
4: O1-C2-C3-C4 8°; C3-C4-C5-F6 -66°; O1-C2-O9-C10 1°; C2-O9-C10-C11 86°; O9-C10-C11-C12 85°, 0.99

O=C(/C=C/C(F)F)OCC1CC1

1: O1-C2-C3-C4 2°; C3-C4-C5-F6 -120°; O1-C2-O8-C9 2°; C2-O8-C9-C10 94°; O8-C9-C10-C11 -85°, 0.00
2: O1-C2-C3-C4 -2°; C3-C4-C5-F6 119°; O1-C2-O8-C9 -1°; C2-O8-C9-C10 -78°; O8-C9-C10-C11 -145°, 0.27
3: O1-C2-C3-C4 0°; C3-C4-C5-F6 122°; O1-C2-O8-C9 -1°; C2-O8-C9-C10 -178°; O8-C9-C10-C11 -151°, 0.99
4: O1-C2-C3-C4 -177°; C3-C4-C5-F6 122°; O1-C2-O8-C9 3°; C2-O8-C9-C10 93°; O8-C9-C10-C11 -155°, 1.50
5: O1-C2-C3-C4 179°; C3-C4-C5-F6 122°; O1-C2-O8-C9 1°; C2-O8-C9-C10 180°; O8-C9-C10-C11 82°, 2.08

O=C(/C=C\C(F)F)OCC1CC1

1: O1-C2-C3-C4 0°; C3-C4-C5-F6 -124°; O1-C2-O8-C9 2°; C2-O8-C9-C10 94°; O8-C9-C10-C11 -156°, 0.00
2: O1-C2-C3-C4 1°; C3-C4-C5-F6 -121°; O1-C2-O8-C9 1°; C2-O8-C9-C10 78°; O8-C9-C10-C11 76°, 0.10
3: O1-C2-C3-C4 1°; C3-C4-C5-F6 122°; O1-C2-O8-C9 -1°; C2-O8-C9-C10 180°; O8-C9-C10-C11 -151°, 0.73
4: O1-C2-C3-C4 0°; C3-C4-C5-F6 -122°; O1-C2-O8-C9 0°; C2-O8-C9-C10 -179°; O8-C9-C10-C11 36°, 4.97
5: O1-C2-C3-C4 -174°; C3-C4-C5-F6 -100°; O1-C2-O8-C9 -2°; C2-O8-C9-C10 -78°; O8-C9-C10-C11 -75°, 6.50

O=C(/C=C/C(F)F)OC[N+](=O)[O-]

1: O1-C2-C3-C4 1°; C3-C4-C5-F6 -126°; O1-C2-O8-C9 4°; C2-O8-C9-N10 79°; O8-C9-N10-O11 176°, 0.00
2: O1-C2-C3-C4 -3°; C3-C4-C5-F6 5°; O1-C2-O8-C9 4°; C2-O8-C9-N10 79°; O8-C9-N10-O11 176°, 1.04
3: O1-C2-C3-C4 -178°; C3-C4-C5-F6 119°; O1-C2-O8-C9 5°; C2-O8-C9-N10 79°; O8-C9-N10-O11 -4°, 2.13
4: O1-C2-C3-C4 -174°; C3-C4-C5-F6 123°; O1-C2-O8-C9 6°; C2-O8-C9-N10 79°; O8-C9-N10-O11 176°, 2.20